Deprotonation enthalpies (computed, isolated molecules, 298.15 K, ±2 kJ/mol)

C=CS(=O)(=O)CCc1ccc(C)cc1

ion formed: atom; deprotonation enthalpy (kJ/mol)
C=CS(=O)(=O)[CH-]Cc1ccc(C)cc1: C; 1515

C=CS(=O)(=O)CCc1ccc(Cl)cc1

C=CS(=O)(=O)[CH-]Cc1ccc(Cl)cc1: C; 1497

C=CS(=O)(=O)CCc1ccc(F)cc1

C=CS(=O)(=O)[CH-]Cc1ccc(F)cc1: C; 1501

C=CS(=O)(=O)CCc1ccc(N)cc1

C=CS(=O)(=O)CCc1ccc([NH-])cc1: N; 1496
C=CS(=O)(=O)[CH-]Cc1ccc(N)cc1: C; 1520